**Conformers, calculated (gas phase, atoms numbered as in the SMILES, hydrogens last, from a machine-learned potential, ±0.4 kJ/mol)**

c1ncc2c(n1)CS[C@H](/N=N/[C@H]1CCS1)CCC2:

| conformer | shape | relative energy (kJ/mol) |
| --- | --- | --- |
| 1 | S8-C9-N10-N11 111°; N10-N11-C12-C13 143° | 0.00 |
| 2 | S8-C9-N10-N11 111°; N10-N11-C12-C13 145° | 0.02 |
| 3 | S8-C9-N10-N11 104°; N10-N11-C12-C13 138° | 0.38 |
| 4 | S8-C9-N10-N11 127°; N10-N11-C12-C13 146° | 3.76 |

c1ncc2c(n1)CS[C@H](/N=N/[C@@H]1CCS1)CCC2:

| conformer | shape | relative energy (kJ/mol) |
| --- | --- | --- |
| 1 | S8-C9-N10-N11 113°; N10-N11-C12-C13 -149° | 0.00 |
| 2 | S8-C9-N10-N11 118°; N10-N11-C12-C13 -14° | 0.74 |
| 3 | S8-C9-N10-N11 119°; N10-N11-C12-C13 -144° | 1.12 |
| 4 | S8-C9-N10-N11 -98°; N10-N11-C12-C13 -137° | 1.95 |
| 5 | S8-C9-N10-N11 -83°; N10-N11-C12-C13 -140° | 3.35 |

C1CO[C@H]2OC[C@H]3CCC[C@]32C1:

| conformer | shape | relative energy (kJ/mol) |
| --- | --- | --- |
| 1 | O5 on C4 equatorial; C10 on C11 axial; C7 on C11 equatorial | 0.00 |
| 2 | O5 on C4 equatorial; C10 on C11 axial; C7 on C11 equatorial | 9.66 |

C1CO[C@H]2OC[C@H]3CCC[C@@]32C1:

| conformer | shape | relative energy (kJ/mol) |
| --- | --- | --- |
| 1 | O5 on C4 axial; C10 on C11 axial; C7 on C11 equatorial | 0.00 |
| 2 | differs in other angles | 21.67 |

C1CO[C@H]2OC[C@@H]3CCC[C@]32C1:

| conformer | shape | relative energy (kJ/mol) |
| --- | --- | --- |
| 1 | O5 on C4 equatorial; C10 on C11 axial; C7 on C11 equatorial | 0.00 |
| 2 | differs in other angles | 5.28 |

C1CO[C@H]2OC[C@@H]3CCC[C@@]32C1:

| conformer | shape | relative energy (kJ/mol) |
| --- | --- | --- |
| 1 | O5 on C4 axial; C10 on C11 axial; C7 on C11 equatorial | 0.00 |
| 2 | differs in other angles | 0.53 |
| 3 | O5 on C4 axial; C10 on C11 axial; C7 on C11 equatorial | 3.41 |
| 4 | differs in other angles | 14.77 |